**Geometry and vibrations, calculated (gas phase, Å, at the energy minimum)**

**CCC[C@H]1[C@H](NO)[C@H](F)[C@H]2CCC[C@]12/C=N\c1cccnc1, C17H24FN3O**

Vibrational wavenumbers, cm⁻¹: 26, 38, 43, 63, 84, 88, 104, 114, 122, 140, 148, 189, 230, 238, 249, 270, 286, 293, 320, 331, 351, 360, 390, 417, 425, 452, 489, 509, 526, 561, 611, 627, 637, 653, 680, 699, 726, 765, 781, 798, 816, 848, 858, 875, 880, 899, 908, 916, 931, 952, 960, 986, 987, 995, 1011, 1020, 1037, 1049, 1050, 1058, 1074, 1096, 1103, 1123, 1128, 1135, 1142, 1162, 1175, 1206, 1212, 1219, 1231, 1237, 1243, 1258, 1262, 1270, 1288, 1292, 1310, 1322, 1329, 1338, 1344, 1353, 1358, 1374, 1386, 1389, 1405, 1413, 1420, 1442, 1445, 1473, 1491, 1493, 1496, 1506, 1508, 1510, 1512, 1514, 1520, 1611, 1627, 1718, 3006, 3008, 3010, 3025, 3036, 3039, 3047, 3049, 3057, 3070, 3078, 3079, 3097, 3107, 3109, 3118, 3123, 3145, 3176, 3180, 3191, 3208, 3492, 3824
Zero-point energy: 1038 kJ/mol
Entropy at 298.15 K (vibrations below 60 cm^-1 counted as 60): 617.9 J/(mol K)
Rotational constants (GHz): 0.485, 0.197, 0.161

46
CCC[C@H]1[C@H](NO)[C@H](F)[C@H]2CCC[C@]12/C=N\c1cccnc1 C17H24FN3O
C -1.0368 2.8212 -2.2306
C -0.8718 1.3069 -2.2576
C -1.7493 0.5921 -1.2303
C -1.2797 0.7846 0.2057
C -2.3607 0.4589 1.2690
N -3.1039 1.6745 1.5560
O -4.3173 1.3099 2.2296
C -1.6051 -0.0402 2.5420
F -1.9700 0.6756 3.6755
C -0.1566 0.2055 2.1964
C 1.0707 -0.4859 2.7578
C 2.1456 -0.1383 1.6851
C 1.3841 0.4308 0.4534
C -0.0556 -0.0321 0.6772
C -0.3128 -1.5069 0.4104
N 0.2771 -2.3881 -0.2928
C 1.3724 -2.1526 -1.1363
C 2.6404 -2.6267 -0.8131
C 3.6714 -2.4253 -1.7183
C 3.3973 -1.7919 -2.9250
N 2.1737 -1.3829 -3.2713
C 1.1898 -1.5733 -2.3948
H -2.0752 3.0993 -2.4162
H -0.4227 3.2939 -2.9952
H -0.7462 3.2455 -1.2697
H 0.1759 1.0482 -2.0912
H -1.1207 0.9400 -3.2550
H -1.7989 -0.4773 -1.4522
H -2.7741 0.9667 -1.3275
H -1.0111 1.8351 0.3592
H -3.0351 -0.3256 0.9086
H -3.4405 2.0483 0.6750
H -4.1203 1.5529 3.1379
H -1.8368 -1.0810 2.7615
H -0.0263 1.2871 2.3226
H 0.9143 -1.5649 2.8123
H 1.3440 -0.1382 3.7513
H 2.7166 -1.0234 1.4088
H 2.8573 0.5932 2.0633
H 1.8349 0.1290 -0.4865
H 1.3865 1.5224 0.4827
H -1.1845 -1.8985 0.9355
H 2.8042 -3.1325 0.1283
H 4.6744 -2.7605 -1.4969
H 4.1820 -1.6188 -3.6490
H 0.1991 -1.2569 -2.6959

**CC(=O)O[C@H](CO)C(C)(C)C, C8H16O3**

Vibrational wavenumbers, cm⁻¹: 49, 54, 79, 95, 110, 172, 207, 242, 254, 259, 271, 306, 336, 364, 382, 405, 479, 493, 560, 589, 623, 662, 787, 886, 934, 954, 955, 966, 971, 1011, 1046, 1062, 1073, 1078, 1098, 1112, 1222, 1248, 1264, 1300, 1308, 1329, 1380, 1402, 1405, 1406, 1417, 1433, 1465, 1481, 1486, 1489, 1492, 1496, 1507, 1513, 1522, 1529, 1773, 3009, 3031, 3034, 3037, 3059, 3065, 3102, 3108, 3110, 3114, 3118, 3128, 3130, 3144, 3181, 3755
Zero-point energy: 622 kJ/mol
Entropy at 298.15 K (vibrations below 60 cm^-1 counted as 60): 473.4 J/(mol K)
Rotational constants (GHz): 1.451, 0.832, 0.628

27
CC(=O)O[C@H](CO)C(C)(C)C C8H16O3
C -2.6593 1.6297 -1.6637
C -1.8885 1.3781 -0.4030
O -2.1976 1.8098 0.6845
O -0.8317 0.5945 -0.6242
C -0.0666 0.1685 0.5371
C 0.6918 1.3538 1.1434
O 0.0837 1.8674 2.3059
C 0.8076 -0.9988 0.0641
C 1.8626 -0.5238 -0.9336
C -0.0762 -2.0587 -0.5940
C 1.4810 -1.6279 1.2841
H -1.9869 1.7360 -2.5100
H -3.3043 0.7718 -1.8502
H -3.2735 2.5148 -1.5423
H -0.7768 -0.1959 1.2826
H 1.6902 1.0458 1.4423
H 0.8033 2.1224 0.3708
H -0.8353 2.0437 2.0717
H 2.4570 -1.3714 -1.2758
H 1.3960 -0.0631 -1.8034
H 2.5446 0.1995 -0.4859
H -0.8608 -2.3881 0.0894
H 0.5261 -2.9282 -0.8584
H -0.5461 -1.6800 -1.4989
H 0.7395 -1.9569 2.0133
H 2.0555 -2.4999 0.9713
H 2.1646 -0.9432 1.7832

**O=c1cc(CO)oc2ccccc12, C10H8O3**

Vibrational wavenumbers, cm⁻¹: 62, 112, 145, 160, 174, 268, 284, 315, 351, 434, 480, 508, 528, 557, 566, 599, 686, 690, 762, 773, 792, 863, 878, 888, 974, 983, 997, 1009, 1045, 1104, 1121, 1138, 1169, 1185, 1220, 1250, 1269, 1304, 1354, 1371, 1401, 1447, 1498, 1503, 1514, 1625, 1662, 1687, 1726, 3030, 3099, 3192, 3203, 3213, 3218, 3232, 3840
Zero-point energy: 421 kJ/mol
Entropy at 298.15 K (vibrations below 60 cm^-1 counted as 60): 420.4 J/(mol K)
Rotational constants (GHz): 1.614, 0.582, 0.430

21
O=c1cc(CO)oc2ccccc12 C10H8O3
O 0.9403 2.7043 -0.7554
C 0.3805 1.6721 -0.4205
C -0.9972 1.6184 0.0454
C -1.5619 0.4567 0.4148
C -2.9641 0.2864 0.9238
O -3.6406 1.5036 1.1071
O -0.9316 -0.7397 0.3842
C 0.3630 -0.7857 -0.0567
C 0.9627 -2.0433 -0.0802
C 2.2719 -2.1470 -0.5102
C 2.9837 -1.0111 -0.9152
C 2.3747 0.2270 -0.8877
C 1.0493 0.3562 -0.4554
H -1.5797 2.5254 0.0792
H -3.5359 -0.2835 0.1923
H -2.9238 -0.3086 1.8403
H -3.2304 1.9740 1.8357
H 0.3944 -2.9062 0.2339
H 2.7473 -3.1171 -0.5333
H 4.0063 -1.1076 -1.2489
H 2.8910 1.1258 -1.1930

**C[Si](C)(C)/C(CC(N)=O)=N/O, C6H14N2O2Si**

Vibrational wavenumbers, cm⁻¹: 22, 48, 81, 120, 137, 146, 164, 174, 177, 194, 201, 208, 270, 296, 319, 377, 413, 439, 460, 525, 572, 627, 639, 684, 693, 707, 712, 772, 774, 805, 862, 868, 876, 891, 900, 954, 1090, 1150, 1216, 1290, 1292, 1298, 1301, 1353, 1380, 1455, 1458, 1460, 1467, 1469, 1477, 1486, 1631, 1646, 1765, 3026, 3029, 3034, 3075, 3110, 3111, 3116, 3117, 3118, 3127, 3142, 3571, 3720, 3839
Zero-point energy: 532 kJ/mol
Entropy at 298.15 K (vibrations below 60 cm^-1 counted as 60): 503.6 J/(mol K)
Rotational constants (GHz): 1.215, 0.708, 0.551

25
C[Si](C)(C)/C(CC(N)=O)=N/O C6H14N2O2Si
C 0.3346 2.5694 0.5714
Si -0.6522 1.1201 -0.0691
C -0.4647 0.9770 -1.9164
C -2.4360 1.2526 0.4364
C 0.0876 -0.4463 0.6963
C 1.5441 -0.7999 0.5020
C 1.7442 -1.6569 -0.7433
N 1.2897 -2.9280 -0.6274
O 2.2707 -1.2236 -1.7503
N -0.7377 -1.1699 1.3581
O -0.1311 -2.3537 1.8740
H -0.0599 3.5007 0.1614
H 0.2840 2.6352 1.6588
H 1.3841 2.5035 0.2825
H -0.7722 1.9049 -2.4016
H 0.5685 0.7681 -2.1971
H -1.0851 0.1707 -2.3098
H -3.0035 0.3898 0.0890
H -2.8856 2.1517 0.0116
H -2.5341 1.3002 1.5205
H 1.9123 -1.3319 1.3785
H 2.1300 0.1028 0.3517
H 1.3057 -3.5077 -1.4461
H 0.7556 -3.1986 0.1803
H -0.8489 -2.7301 2.3885